Computed geometry and vibrations (isolated molecules, Å, at the energy minimum)

CNc1nc(C#N)cc(C(F)(F)F)c1OC, C9H8F3N3O:

Frequencies (harmonic, cm-1): 42, 64, 90, 113, 136, 138, 145, 150, 156, 186, 222, 242, 298, 313, 330, 351, 402, 432, 484, 514, 525, 545, 558, 609, 676, 684, 702, 717, 776, 818, 877, 885, 992, 1024, 1103, 1142, 1162, 1183, 1191, 1199, 1207, 1218, 1257, 1265, 1309, 1413, 1431, 1448, 1485, 1487, 1493, 1505, 1518, 1523, 1570, 1620, 1654, 2288, 3042, 3047, 3123, 3130, 3159, 3169, 3241, 3627
Zero-point energy: 106.4 kcal/mol
Entropy at 298.15 K (vibrations below 60 cm^-1 counted as 60): 516.3 J/(mol K)
Rotational constants (GHz): 0.648, 0.457, 0.290

24
CNc1nc(C#N)cc(C(F)(F)F)c1OC
H 2.240 0.578 2.290
F 1.131 -1.088 3.583
H -2.629 -0.519 1.408
C -2.541 -0.862 0.379
C 1.609 0.467 1.424
H 0.784 0.409 -3.526
N 3.714 3.003 0.310
H -0.928 0.525 -3.996
H -2.704 -0.031 -0.306
N 1.087 1.138 -0.836
H -3.262 -1.649 0.189
C -0.204 0.756 -3.220
H -1.145 -0.741 -2.060
N -0.644 0.128 -1.989
H -0.157 1.832 -3.087
F -0.948 -1.201 3.048
C 0.559 -0.458 1.396
F 0.448 -2.639 2.261
C 1.806 1.238 0.295
C -0.224 -0.555 0.268
C 0.098 0.254 -0.857
C 2.862 2.220 0.286
C 0.296 -1.354 2.577
O -1.248 -1.449 0.165

CNc1nc(C(=O)OCC#C[Si](C)(C)CC(=O)OC)no1, C12H17N3O5Si:

Frequencies (harmonic, cm-1): 9, 16, 28, 37, 49, 60, 70, 83, 96, 98, 118, 121, 144, 153, 161, 173, 180, 190, 196, 207, 211, 236, 262, 303, 316, 337, 344, 378, 382, 396, 422, 448, 485, 542, 588, 617, 650, 681, 701, 720, 735, 761, 765, 771, 783, 810, 816, 831, 863, 871, 909, 922, 972, 999, 1029, 1046, 1051, 1064, 1125, 1132, 1160, 1170, 1182, 1187, 1220, 1227, 1291, 1296, 1306, 1306, 1311, 1393, 1446, 1451, 1458, 1460, 1465, 1466, 1472, 1478, 1483, 1497, 1499, 1507, 1513, 1530, 1577, 1689, 1771, 1811, 2239, 3033, 3033, 3048, 3056, 3065, 3086, 3116, 3118, 3124, 3130, 3130, 3133, 3134, 3146, 3166, 3189, 3658
Zero-point energy: 182.5 kcal/mol
Entropy at 298.15 K (vibrations below 60 cm^-1 counted as 60): 700.5 J/(mol K)
Rotational constants (GHz): 0.508, 0.143, 0.126

38
CNc1nc(C(=O)OCC#C[Si](C)(C)CC(=O)OC)no1
H 3.235 2.903 0.660
H 1.216 -1.834 0.157
H 0.400 -6.386 -2.609
H -0.545 -6.303 -1.106
H 2.592 1.838 1.935
H -0.227 4.960 -0.484
H 1.920 5.136 2.483
C -1.905 -2.209 -0.628
C 2.391 2.283 0.963
C -1.454 -3.765 -1.899
H 0.731 -0.655 -1.092
O 2.235 1.400 -1.262
C 1.038 4.499 2.567
H 0.746 -5.136 -1.406
H -1.504 -5.167 -3.320
H -2.619 0.114 2.469
C -1.526 1.558 1.402
C 0.693 4.375 -0.494
C -1.853 -1.314 0.561
N -2.746 -2.014 -1.606
H 2.400 -1.240 -1.053
H 1.128 3.910 3.479
C 1.537 -0.989 -0.441
O 1.875 0.044 0.491
O -2.702 -0.288 0.436
C -0.041 -5.719 -1.875
C 2.184 1.222 -0.068
N -1.072 -3.289 -0.747
Si 0.877 3.402 1.075
O -2.446 -3.078 -2.482
C -2.662 0.652 1.524
O -1.134 -1.512 1.501
H -3.598 1.197 1.451
N -0.950 -4.818 -2.559
H 1.533 5.060 -0.621
H 0.674 3.705 -1.353
C -0.583 2.315 1.284
H 0.165 5.144 2.667

CNc1nc([C@@](C)(CF)C/C=N/O)c(COC)n1CO, C12H21FN4O3:

Frequencies (harmonic, cm-1): 21, 30, 50, 64, 75, 84, 93, 117, 123, 135, 153, 161, 171, 179, 199, 212, 237, 250, 256, 277, 287, 308, 313, 333, 351, 376, 398, 415, 432, 480, 520, 559, 562, 575, 609, 632, 645, 714, 746, 759, 777, 834, 875, 912, 916, 949, 971, 976, 979, 1005, 1052, 1054, 1073, 1088, 1103, 1111, 1137, 1163, 1172, 1180, 1188, 1199, 1203, 1222, 1237, 1264, 1281, 1283, 1294, 1319, 1348, 1379, 1391, 1397, 1402, 1418, 1426, 1438, 1443, 1460, 1461, 1476, 1481, 1494, 1495, 1496, 1504, 1509, 1517, 1519, 1520, 1531, 1561, 1617, 1635, 1702, 3022, 3033, 3036, 3054, 3059, 3064, 3071, 3094, 3109, 3115, 3116, 3118, 3125, 3136, 3140, 3143, 3144, 3154, 3576, 3716, 3844
Zero-point energy: 216.2 kcal/mol
Entropy at 298.15 K (vibrations below 60 cm^-1 counted as 60): 643.7 J/(mol K)
Rotational constants (GHz): 0.385, 0.262, 0.212

41
CNc1nc([C@@](C)(CF)C/C=N/O)c(COC)n1CO
C -0.953 -0.118 -0.190
N 1.123 0.443 -0.898
H 1.632 -5.193 1.717
H 2.252 2.086 -2.879
H 0.837 2.065 2.079
H -2.789 1.677 2.076
C 2.014 1.179 -3.438
C 1.065 -0.018 1.520
O -2.809 1.217 -2.539
C 0.304 0.453 -1.920
N 0.644 0.732 -3.227
C 2.243 -1.005 1.347
H -0.305 -1.472 2.381
H -1.802 2.230 0.708
H 2.274 1.716 1.110
H -3.202 1.337 -1.664
H -2.734 -0.800 -2.108
H 2.917 -0.572 0.607
C 1.637 1.347 1.910
O 1.471 -4.527 1.046
C 0.209 -0.550 2.654
H -1.732 -0.223 -3.451
N -0.959 0.091 -1.574
C -2.098 0.014 -2.455
H -2.762 -1.234 0.068
H -0.039 1.317 -3.684
H -3.533 2.646 0.780
H 1.402 -2.484 -0.113
C -2.258 -0.363 0.486
H 0.833 -0.738 3.527
H -2.119 -0.525 1.551
H 2.779 -1.103 2.292
H 2.227 1.264 2.825
N 1.936 -3.354 1.667
H 2.156 1.354 -4.500
C 1.819 -2.357 0.883
C -2.794 1.882 1.005
H 2.695 0.397 -3.114
C 0.344 0.091 0.199
O -3.170 0.722 0.276
F -0.757 0.378 3.040

CNc1nc([C@@](C)(CF)C/C=N\O)c(COC)n1CO, C12H21FN4O3:

Frequencies (harmonic, cm-1): 28, 34, 52, 68, 79, 86, 94, 104, 120, 140, 156, 160, 173, 179, 196, 226, 253, 263, 266, 305, 320, 323, 345, 348, 356, 398, 410, 426, 470, 510, 518, 580, 599, 622, 646, 655, 676, 753, 764, 768, 813, 831, 881, 909, 917, 926, 934, 946, 983, 999, 1052, 1062, 1067, 1084, 1091, 1110, 1130, 1161, 1174, 1180, 1182, 1189, 1211, 1230, 1238, 1260, 1282, 1298, 1312, 1325, 1353, 1375, 1385, 1393, 1402, 1408, 1419, 1426, 1436, 1462, 1467, 1480, 1481, 1492, 1497, 1505, 1507, 1511, 1514, 1518, 1524, 1534, 1551, 1605, 1632, 1712, 3016, 3018, 3044, 3050, 3058, 3064, 3070, 3087, 3110, 3118, 3121, 3127, 3134, 3139, 3146, 3147, 3150, 3175, 3566, 3694, 3844
Zero-point energy: 216.9 kcal/mol
Entropy at 298.15 K (vibrations below 60 cm^-1 counted as 60): 635.3 J/(mol K)
Rotational constants (GHz): 0.420, 0.254, 0.230

41
CNc1nc([C@@](C)(CF)C/C=N\O)c(COC)n1CO
H -3.043 2.474 -1.115
H 1.637 -1.082 1.835
C 3.078 1.017 -0.487
C 0.422 1.392 2.206
H 2.753 1.874 -1.074
H -2.749 -2.043 -0.794
H 0.074 -2.903 -1.282
O -1.191 -2.663 0.258
H 3.947 1.279 0.119
H -0.550 1.536 1.750
H -1.219 2.616 -2.732
O -3.091 -1.492 -1.514
H 0.872 -2.486 0.231
H 1.464 2.578 0.818
C -3.035 1.927 -2.062
H -3.513 0.964 -1.904
H -1.265 -1.032 1.552
N -1.675 1.728 -2.580
C 0.729 0.291 -0.462
H 1.427 0.522 4.864
C -1.286 -2.123 1.567
H -0.465 -2.484 2.191
H -2.230 -2.465 1.982
N -0.999 -0.377 -1.648
H 3.274 -0.447 1.782
C 0.015 -2.266 -0.401
O 1.639 0.785 3.966
H 2.716 -1.504 0.485
C -0.841 0.966 -1.771
F 3.473 0.022 -1.371
C -1.985 -1.195 -2.318
H -3.610 2.482 -2.799
C 1.644 1.669 1.392
H -1.489 -2.104 -2.659
C 2.414 -0.712 1.167
C 0.001 -0.826 -0.784
N 0.186 1.405 -1.085
N 0.359 0.975 3.410
H 2.503 1.817 2.044
C 1.944 0.519 0.402
H -2.337 -0.632 -3.178